Bonds broken and formed (calculated, isolated molecules, 298.15 K, bond dissociation enthalpies in kcal/mol, machine-learned potential, ±0.5 kcal/mol)

CC(=O)C=CC[SiH3] + O -> CC(=O)O + C=CC[SiH3]
Broken: C-C in CC(=O)C=CC[SiH3] 97.1, O-H in O 118.6
Formed: C-O in CC(=O)O 109.3, C-H in C=CC[SiH3] 111.3
ΔH = 215.7 - 220.6 = -4.9 kcal/mol

NC(=O)c1cc(F)no1 + ClCl -> Fc1cc(Cl)on1 + NC(=O)Cl
Broken: C-C in NC(=O)c1cc(F)no1 107.1, Cl-Cl in ClCl 57.8
Formed: C-Cl in Fc1cc(Cl)on1 99.5, C-Cl in NC(=O)Cl 84.4
ΔH = 164.9 - 183.9 = -19.0 kcal/mol

CC(Br)C(=O)O + ClCl -> CC(Cl)Br + O=C(O)Cl
Broken: C-C in CC(Br)C(=O)O 87.8, Cl-Cl in ClCl 57.8
Formed: C-Cl in CC(Cl)Br 80.2, C-Cl in O=C(O)Cl 84.1
ΔH = 145.6 - 164.3 = -18.7 kcal/mol